Relaxed molecules: computed positions (Å); atoms in the order of the SMILES, hydrogens last

20
C7H12O
C 0.595 -0.888 1.792
C -0.197 -0.665 0.523
C -1.735 -0.548 0.625
C -1.688 0.562 -0.445
C -0.186 0.741 -0.122
C 0.741 1.017 -1.263
C 1.987 0.278 -1.456
O 0.838 -0.005 -2.260
H 0.335 -0.138 2.541
H 1.669 -0.823 1.614
H 0.386 -1.872 2.216
H 0.061 -1.402 -0.239
H -2.027 -0.152 1.598
H -2.325 -1.437 0.412
H -2.341 1.422 -0.319
H -1.811 0.154 -1.447
H -0.046 1.504 0.648
H 0.685 2.017 -1.684
H 2.249 -0.504 -0.753
H 2.813 0.739 -1.984

Bonds of each atom but hydrogen, with their lengths:
C1: C2 1.512, H9 1.091, H10 1.091, H11 1.092
C2: C1 1.512, C3 1.546, C5 1.547, H12 1.091
C3: C2 1.546, C4 1.542, H13 1.090, H14 1.088
C4: C3 1.542, C5 1.547, H15 1.087, H16 1.089
C5: C2 1.547, C4 1.547, C6 1.496, H17 1.093
C6: C5 1.496, C7 1.461, O8 1.431, H18 1.086
C7: C6 1.461, O8 1.431, H19 1.084, H20 1.083
O8: C6 1.431, C7 1.431

SMILES: C[C@H]1CC[C@@H]1[C@H]1CO1

18
C6H8N2O2
C 0.570 -2.047 1.340
N 0.059 -0.697 1.179
C -1.267 -0.477 1.723
C 0.336 -0.094 -0.021
C -0.199 1.128 -0.525
C 0.459 1.297 -1.697
C 0.403 2.347 -2.721
O -0.335 3.302 -2.635
O 1.313 0.286 -1.918
N 1.222 -0.611 -0.856
H 1.623 -2.070 1.079
H 0.042 -2.763 0.702
H 0.449 -2.338 2.381
H -2.045 -0.990 1.150
H -1.492 0.586 1.749
H -1.285 -0.848 2.745
H -0.933 1.787 -0.101
H 1.081 2.205 -3.576

Bonds of each atom but hydrogen, with their lengths:
C1: N2 1.452, H11 1.085, H12 1.095, H13 1.088
N2: C1 1.452, C3 1.450, C4 1.371
C3: N2 1.450, H14 1.094, H15 1.087, H16 1.087
C4: N2 1.371, C5 1.426, N10 1.323
C5: C4 1.426, C6 1.355, H17 1.074
C6: C5 1.355, C7 1.468, O9 1.342
C7: C6 1.468, O8 1.210, H18 1.100
O8: C7 1.210
O9: C6 1.342, N10 1.393
N10: C4 1.323, O9 1.393

Double bond: C7=O8
Aromatic bonds: C4:C5, C4:N10, C5:C6, C6:O9, O9:N10

SMILES: CN(C)c1cc(C=O)on1

17
C7H9N
C 2.024 1.751 0.419
C 0.903 0.778 0.188
C -0.007 0.469 1.198
C -1.065 -0.403 0.980
C -1.245 -1.000 -0.268
N -2.346 -1.831 -0.512
C -0.338 -0.702 -1.285
C 0.716 0.173 -1.053
H 2.882 1.520 -0.209
H 1.713 2.772 0.188
H 2.350 1.735 1.457
H 0.114 0.915 2.176
H -1.757 -0.624 1.782
H -2.196 -2.497 -1.253
H -2.700 -2.287 0.312
H -0.460 -1.155 -2.261
H 1.410 0.385 -1.857

Bonds of each atom but hydrogen, with their lengths:
C1: C2 1.502, H9 1.088, H10 1.092, H11 1.088
C2: C1 1.502, C3 1.394, C8 1.393
C3: C2 1.394, C4 1.388, H12 1.082
C4: C3 1.388, C5 1.395, H13 1.082
C5: C4 1.395, N6 1.401, C7 1.395
N6: C5 1.401, H14 1.008, H15 1.006
C7: C5 1.395, C8 1.389, H16 1.083
C8: C2 1.393, C7 1.389, H17 1.083

Aromatic bonds: C2:C3, C2:C8, C3:C4, C4:C5, C5:C7, C7:C8

SMILES: Cc1ccc(N)cc1